Conformers, calculated (isolated molecules, atoms numbered as in the SMILES, hydrogens last, from a machine-learned potential, ±0.1 kcal/mol)

**O=C(O)C/N=C/C=C\c1ccc(F)cc1**

conformer: shape, energy above the lowest (kcal/mol)
- 1: O1-C2-O3-H16 -178°; O1-C2-C4-N5 167°; C2-C4-N5-C6 -140°; N5-C6-C7-C8 -173°; C7-C8-C9-C10 -141°; hydrogen bond O3-H···N5 1.96 Å, 0.00
- 2: O1-C2-O3-H16 1°; O1-C2-C4-N5 29°; C2-C4-N5-C6 -75°; N5-C6-C7-C8 -165°; C7-C8-C9-C10 37°, 0.51
- 3: O1-C2-O3-H16 -1°; O1-C2-C4-N5 137°; C2-C4-N5-C6 113°; N5-C6-C7-C8 172°; C7-C8-C9-C10 141°, 1.78
- 4: O1-C2-O3-H16 -180°; O1-C2-C4-N5 180°; C2-C4-N5-C6 -179°; N5-C6-C7-C8 180°; C7-C8-C9-C10 -91°; hydrogen bond O3-H···N5 1.92 Å, 2.13
- 5: O1-C2-O3-H16 1°; O1-C2-C4-N5 28°; C2-C4-N5-C6 -93°; N5-C6-C7-C8 -179°; C7-C8-C9-C10 -87°, 3.17

**O=C(O)C/N=C\C=C/c1ccc(F)cc1**

- 1: O1-C2-O3-H16 180°; O1-C2-C4-N5 -177°; C2-C4-N5-C6 172°; N5-C6-C7-C8 -168°; C7-C8-C9-C10 37°; hydrogen bond O3-H···N5 1.91 Å, 0.00
- 2: O1-C2-O3-H16 180°; O1-C2-C4-N5 -180°; C2-C4-N5-C6 -180°; N5-C6-C7-C8 -180°; C7-C8-C9-C10 -90°; hydrogen bond O3-H···N5 1.90 Å, 2.03

**ONc1ccsn1**

- 1: H8-O1-N2-C3 -126°; O1-N2-C3-C4 39°, 0.00
- 2: H8-O1-N2-C3 3°; O1-N2-C3-C4 -173°; hydrogen bond O1-H···N7 1.98 Å, 1.58
- 3: H8-O1-N2-C3 -58°; O1-N2-C3-C4 -40°, 2.57

**N#Cc1ccc(CC(=O)SCOC(F)(F)F)cc1**

- 1: C5-C6-C7-C8 71°; C6-C7-C8-O9 -77°; C7-C8-S10-C11 -178°; C8-S10-C11-O12 -88°; S10-C11-O12-C13 175°, 0.00
- 2: C5-C6-C7-C8 103°; C6-C7-C8-O9 77°; C7-C8-S10-C11 178°; C8-S10-C11-O12 89°; S10-C11-O12-C13 180°, 0.03
- 3: C5-C6-C7-C8 -113°; C6-C7-C8-O9 -85°; C7-C8-S10-C11 -177°; C8-S10-C11-O12 -88°; S10-C11-O12-C13 170°, 0.05
- 4: C5-C6-C7-C8 75°; C6-C7-C8-O9 -83°; C7-C8-S10-C11 -177°; C8-S10-C11-O12 -169°; S10-C11-O12-C13 -96°, 1.78

**C=CS(=O)(=O)CCOc1ccccc1**

- 1: C1-C2-S3-O4 0°; C2-S3-C6-C7 74°; S3-C6-C7-O8 -72°; C6-C7-O8-C9 -180°; C7-O8-C9-C10 -4°, 0.00
- 2: C1-C2-S3-O4 3°; C2-S3-C6-C7 -64°; S3-C6-C7-O8 81°; C6-C7-O8-C9 -172°; C7-O8-C9-C10 -3°, 0.67
- 3: C1-C2-S3-O4 133°; C2-S3-C6-C7 73°; S3-C6-C7-O8 -174°; C6-C7-O8-C9 179°; C7-O8-C9-C10 2°, 1.25
- 4: C1-C2-S3-O4 -133°; C2-S3-C6-C7 179°; S3-C6-C7-O8 -177°; C6-C7-O8-C9 -180°; C7-O8-C9-C10 1°, 1.52

**C#COc1nnn(CO)c1C**

- 1: C2-O3-C4-N5 3°; N6-N7-C8-O9 -99°; N7-C8-O9-H15 68°, 0.00
- 2: C2-O3-C4-N5 -135°; N6-N7-C8-O9 -98°; N7-C8-O9-H15 68°, 0.37